# Calculated bond strengths of OC(Cl)Cl (isolated molecules, 298.15 K, machine-learned potential, ±0.4 kcal/mol)

bond: radicals formed | bond dissociation enthalpy (kcal/mol)
C-O: hydroxyl radical, [OH] + Cl[CH]Cl | 95.3
C-Cl: O[CH]Cl + chlorine atom, [Cl] | 79.2
O-H: [O]C(Cl)Cl + hydrogen atom, [H] | 110.3
C-H: O[C](Cl)Cl + hydrogen atom, [H] | 96.2